Bond lengths and angles, calculated (gas phase, atoms numbered as in the SMILES, hydrogens last)

C=C[C@H](N/C=C\C(C)C)C1CC1:

bond	length (Å)
C1=C2	1.331
C2-C3	1.504
C3-N4	1.467
N4-C5	1.396
C5=C6	1.340
C6-C7	1.503
C7-C8	1.524
C7-C9	1.530
C3-C10	1.507
C10-C11	1.501
C11-C12	1.505
C12-C10	1.500
C1-H13	1.081
C1-H14	1.080
C2-H15	1.084
C3-H16	1.096
N4-H17	1.010
C5-H18	1.083
C6-H19	1.083
C7-H20	1.097
C8-H21	1.089
C8-H22	1.091
C8-H23	1.090
C9-H24	1.091
C9-H25	1.091
C9-H26	1.090
C10-H27	1.083
C11-H28	1.079
C11-H29	1.081
C12-H30	1.081
C12-H31	1.079

angle	value (degrees)
C1-C2-C3	125.5
C2-C3-N4	109.2
C2-C3-C10	114.1
N4-C3-C10	112.8
C3-N4-C5	116.9
N4-C5-C6	125.7
C5-C6-C7	124.8
C6-C7-C8	110.7
C6-C7-C9	111.3
C8-C7-C9	110.6
C3-C10-C11	118.2
C3-C10-C12	119.5
C11-C10-C12	60.2
C10-C11-C12	59.8

CC(=O)CCN=[N+]=[N-]:

bond	length (Å)
C1-C2	1.504
C2=O3	1.211
C2-C4	1.515
C4-C5	1.515
C5-N6	1.474
N6=N7	1.234
N7=N8	1.133
C1-H9	1.085
C1-H10	1.091
C1-H11	1.090
C4-H12	1.094
C4-H13	1.091
C5-H14	1.088
C5-H15	1.089

angle	value (degrees)
C1-C2-O3	122.3
C1-C2-C4	116.6
O3-C2-C4	121.2
C2-C4-C5	112.6
C4-C5-N6	110.3
C5-N6-N7	114.9
N6-N7-N8	173.0

O=C(O[C@H]1CCCSC1)[C@H]1CNC[C@H]2CCC[C@@H]21:

bond	length (Å)
O1=C2	1.208
C2-O3	1.346
O3-C4	1.446
C4-C5	1.518
C5-C6	1.526
C6-C7	1.521
C7-S8	1.807
S8-C9	1.804
C2-C10	1.504
C10-C11	1.563
C11-N12	1.451
N12-C13	1.471
C13-C14	1.531
C14-C15	1.527
C15-C16	1.548
C16-C17	1.548
C17-C18	1.526
C9-C4	1.514
C18-C10	1.524
C18-C14	1.523
C4-H19	1.090
C5-H20	1.090
C5-H21	1.094
C6-H22	1.092
C6-H23	1.091
C7-H24	1.092
C7-H25	1.089
C9-H26	1.088
C9-H27	1.091
C10-H28	1.091
C11-H29	1.091
C11-H30	1.090
N12-H31	1.012
C13-H32	1.091
C13-H33	1.092
C14-H34	1.097
C15-H35	1.089
C15-H36	1.092
C16-H37	1.089
C16-H38	1.089
C17-H39	1.089
C17-H40	1.092
C18-H41	1.095

angle	value (degrees)
O1-C2-O3	123.6
O1-C2-C10	124.9
O3-C2-C10	111.4
C2-O3-C4	116.3
O3-C4-C5	109.5
O3-C4-C9	105.4
C5-C4-C9	112.6
C4-C5-C6	112.2
C5-C6-C7	112.2
C6-C7-S8	112.2
C7-S8-C9	97.6
S8-C9-C4	111.2
C2-C10-C11	107.9
C2-C10-C18	111.8

O=C(O[C@H]1CCCSC1)[C@@H]1CNC[C@H]2CCC[C@@H]21:

bond	length (Å)
O1=C2	1.206
C2-O3	1.351
O3-C4	1.446
C4-C5	1.516
C5-C6	1.526
C6-C7	1.521
C7-S8	1.806
S8-C9	1.804
C2-C10	1.510
C10-C11	1.544
C11-N12	1.457
N12-C13	1.462
C13-C14	1.519
C14-C15	1.527
C15-C16	1.552
C16-C17	1.546
C17-C18	1.524
C9-C4	1.518
C18-C10	1.532
C18-C14	1.525
C4-H19	1.089
C5-H20	1.090
C5-H21	1.094
C6-H22	1.092
C6-H23	1.091
C7-H24	1.089
C7-H25	1.092
C9-H26	1.092
C9-H27	1.088
C10-H28	1.092
C11-H29	1.093
C11-H30	1.090
N12-H31	1.011
C13-H32	1.091
C13-H33	1.095
C14-H34	1.097
C15-H35	1.089
C15-H36	1.092
C16-H37	1.088
C16-H38	1.089
C17-H39	1.089
C17-H40	1.091
C18-H41	1.099

angle	value (degrees)
O1-C2-O3	123.0
O1-C2-C10	124.0
O3-C2-C10	113.0
C2-O3-C4	116.2
O3-C4-C5	105.6
O3-C4-C9	109.0
C5-C4-C9	112.7
C4-C5-C6	112.6
C5-C6-C7	112.1
C6-C7-S8	112.2
C7-S8-C9	97.7
S8-C9-C4	111.3
C2-C10-C11	114.9
C2-C10-C18	111.7